Tautomers, calculated (gas phase, 298.15 K, ±0.5 to 0.9 kcal/mol):

tautomer A: tautomer B | ΔH (A to B) (kcal/mol) | ΔG (A to B) (kcal/mol)
O=C(CCO)ON=CC(F)F: OCC=C(O)ON=CC(F)F | 22.3 | 22.4
CC(C)c1ccnc(C(C)C)n1: CC(C)=C1C=CNC(C(C)C)=N1 | 18.5 | 17.1
CC(C)c1ccnc(C(C)C)n1: CC(C)=C1N=C(C(C)C)C=CN1 | 22.9 | 21.9
CC(C)c1ccnc(C(C)C)n1: CC(C)=C1C=CN=C(C(C)C)N1 | 17.8 | 17.0
CC(C)c1ccnc(C(C)C)n1: CC(C)=C1N=CC=C(C(C)C)N1 | 23.6 | 22.8
CCC1CC(SC)C(=O)O1: CCC1CC(SC)=C(O)O1 | 20.5 | 20.1
CC(CS)c1cnnc(C(=O)Nc2cncs2)c1N: CC(CS)c1c[nH]nc(C(O)=Nc2cncs2)c1=N | 23.1 | 23.2
CC(CS)c1cnnc(C(=O)Nc2cncs2)c1N: CC(CS)c1c[nH]nc(C(=O)Nc2cncs2)c1=N | 14.2 | 14.0
CC(CS)c1cnnc(C(=O)Nc2cncs2)c1N: CC(CS)c1cnnc(C(O)=Nc2cncs2)c1N | 9.2 | 9.3
CC(=O)OC1CC(Cc2ccccc2)CCC1=O: C=C(O)OC1=C(O)CCC(Cc2ccccc2)C1 | 33.4 | 33.7
CC(=O)OC1CC(Cc2ccccc2)CCC1=O: CC(=O)OC1=C(O)CCC(Cc2ccccc2)C1 | 9.3 | 9.0
CC(=O)OC1CC(Cc2ccccc2)CCC1=O: C=C(O)OC1CC(Cc2ccccc2)CCC1=O | 26.2 | 27.1
CC(=O)OC1CC(Cc2ccccc2)CCC1=O: C=C(O)OC1CC(Cc2ccccc2)CC=C1O | 36.2 | 36.6
CC(=O)N(C(=O)OC(=O)O)C(=O)C1(O)C(C#N)NCN1C#N: C=C(O)N(C(=O)OC(=O)O)C(=O)C1(O)C(C#N)NCN1C#N | 22.9 | 23.0